# Computed conformers of O=C(N[C@]1(/N=C/c2ccccc2)CCCOC1)n1cnnn1 (gas phase, atoms numbered as in the SMILES, hydrogens last, ±0.004 eV)

{"conformer": "1", "shape": "O1-C2-N3-C4 4°; C2-N3-C4-N5 173°; N3-C4-N5-C6 144°; N5-C6-C7-C8 179°; O1-C2-N18-C19 1°; N3 on C4 equatorial; N5 on C4 axial", "relative_energy_ev": 0.000}
{"conformer": "2", "shape": "O1-C2-N3-C4 -14°; C2-N3-C4-N5 -61°; N3-C4-N5-C6 120°; N5-C6-C7-C8 2°; O1-C2-N18-C19 -2°; N3 on C4 equatorial; N5 on C4 axial", "relative_energy_ev": 0.023}
{"conformer": "3", "shape": "O1-C2-N3-C4 3°; C2-N3-C4-N5 60°; N3-C4-N5-C6 -167°; N5-C6-C7-C8 -5°; O1-C2-N18-C19 -1°; N3 on C4 axial; N5 on C4 equatorial", "relative_energy_ev": 0.050}
{"conformer": "4", "shape": "O1-C2-N3-C4 -2°; C2-N3-C4-N5 -68°; N3-C4-N5-C6 -6°; N5-C6-C7-C8 177°; O1-C2-N18-C19 -1°; N3 on C4 equatorial; N5 on C4 axial", "relative_energy_ev": 0.060}
{"conformer": "5", "shape": "O1-C2-N3-C4 -15°; C2-N3-C4-N5 -70°; N3-C4-N5-C6 150°; N5-C6-C7-C8 178°; O1-C2-N18-C19 -1°", "relative_energy_ev": 0.230}